## Computed proton affinities (gas phase, 298.15 K, ±1.8 kJ/mol)

### CN(C=C[SiH3])CN

ion formed: atom; proton affinity (kJ/mol)
C[NH+](C=C[SiH3])CN: N; 923.4
CN(C=C[SiH3])C[NH3+]: N; 902.7

### C=CC1NCCO1

C=CC1[NH2+]CCO1: N; 919.5

### FCN=CCC1CC1

FC[NH+]=CCC1CC1: N; 910.5

### Oc1nc(Br)cs1

Oc1[nH+]c(Br)cs1: N; 873.9
[OH2+]c1nc(Br)cs1: O; 669.7

### O=[N+]([O-])CC=NCCc1ccccc1

O=[N+]([O-])CC=[NH+]CCc1ccccc1: N; 918.8